Heats of reaction, computed (gas phase, 298.15 K, from a machine-learned potential, ±0.8 kcal/mol):

| reaction | reaction enthalpy (kcal/mol) | ΔG (kcal/mol) |
| --- | --- | --- |
| CSc1cc(Cc2ccccc2)oc1CN + ClCl (chlorine) → CSc1cc(C(Cl)c2ccccc2)oc1CN + Cl (hydrogen chloride) | -26.6 | -25.8 |
| CSc1cc(Cc2ccccc2)oc1CN + ClCl (chlorine) → CSc1cc(Cc2ccc(Cl)cc2)oc1CN + Cl (hydrogen chloride) | -29.2 | -28.4 |
| CSc1cc(Cl)c(N(C)C)o1 + ClCl (chlorine) → CSc1oc(N(C)C)c(Cl)c1Cl + Cl (hydrogen chloride) | -26.5 | -26.1 |
| CSc1cc(Cl)c(N(C)C)o1 + ClCl (chlorine) → CN(C)c1oc(SCCl)cc1Cl + Cl (hydrogen chloride) | -27.3 | -26.2 |
| CSc1cc(N(C)C)c(Cc2ccccc2)o1 + O[N+](=O)[O-] (nitric acid) → CSc1oc(Cc2ccccc2)c(N(C)C)c1[N+](=O)[O-] + O (water) | -25.1 | -23.1 |
| CSc1cc(N(C)C)c(Cc2ccccc2)o1 + ClCl (chlorine) → CSc1cc(N(C)C)c(C(Cl)c2ccccc2)o1 + Cl (hydrogen chloride) | -28.0 | -27.4 |
| CSc1cc(N(C)C)c(NC(C)=O)o1 + ClCl (chlorine) → CSc1cc(N(C)C)c(NC(=O)CCl)o1 + Cl (hydrogen chloride) | -24.1 | -23.5 |
| CSc1cc(N(C)C)c(NC(C)=O)o1 + O[N+](=O)[O-] (nitric acid) → CSc1oc(NC(C)=O)c(N(C)C)c1[N+](=O)[O-] + O (water) | -24.4 | -22.9 |
| CSc1cc(N(C)C)oc1F + O[N+](=O)[O-] (nitric acid) → CSc1c(F)oc(N(C)C)c1[N+](=O)[O-] + O (water) | -24.9 | -23.3 |
| CSc1cc(N(C)C)oc1F + OO (hydrogen peroxide) → CN(C)c1cc(S(C)=O)c(F)o1 + O (water) | -49.3 | -47.6 |
| CSc1cc(OC(C)=O)oc1N + ClCl (chlorine) → CSc1cc(OC(=O)CCl)oc1N + Cl (hydrogen chloride) | -22.2 | -21.2 |
| CSc1cc(OC(C)=O)oc1N + C (methane) → CC (ethane) + CSc1cc(OC=O)oc1N | 10.4 | 10.3 |
| CSc1cc(SC)c(SC)o1 + OO (hydrogen peroxide) → CSc1cc(S(C)=O)oc1SC + O (water) | -47.0 | -45.2 |
| CSc1cc(SC)c(SC)o1 + ClCl (chlorine) → CSc1cc(SC)c(SCCl)o1 + Cl (hydrogen chloride) | -27.2 | -26.0 |
| CSc1cc([N+](=O)[O-])oc1C + 3 [H][H] (hydrogen) → CSc1cc(N)oc1C + 2 O (water) | -113.7 | -110.7 |
| CSc1cc([N+](=O)[O-])oc1C + ClCl (chlorine) → Cc1oc([N+](=O)[O-])cc1SCCl + Cl (hydrogen chloride) | -27.4 | -26.3 |
| CSc1ccoc1C(F)(F)F + OO (hydrogen peroxide) → CS(=O)c1ccoc1C(F)(F)F + O (water) | -50.1 | -48.3 |
| CSc1ccoc1C(F)(F)F + O[N+](=O)[O-] (nitric acid) → CSc1cc([N+](=O)[O-])oc1C(F)(F)F + O (water) | -23.5 | -22.0 |
| CSc1coc(S(C)(=O)=O)c1 + ClCl (chlorine) → CSc1coc(S(C)(=O)=O)c1Cl + Cl (hydrogen chloride) | -24.0 | -23.2 |
| CSc1coc(S(C)(=O)=O)c1 + ClCl (chlorine) → CS(=O)(=O)c1cc(SCCl)co1 + Cl (hydrogen chloride) | -26.8 | -25.8 |
| CSc1oc(C(C)C)cc1CN + ClCl (chlorine) → CSc1oc(C(C)C)cc1C(N)Cl + Cl (hydrogen chloride) | -34.4 | -33.4 |
| CSc1oc(C(C)C)cc1CN + ClCl (chlorine) → CSc1oc(C(C)C)c(Cl)c1CN + Cl (hydrogen chloride) | -28.1 | -27.7 |
| CSc1oc(C(C)C)cc1NC(C)=O + ClCl (chlorine) → CSc1oc(C(C)C)cc1NC(=O)CCl + Cl (hydrogen chloride) | -27.0 | -25.5 |
| CSc1oc(C(C)C)cc1NC(C)=O + OO (hydrogen peroxide) → CC(=O)Nc1cc(C(C)C)oc1S(C)=O + O (water) | -49.7 | -47.7 |